Conformers, calculated (isolated molecules, atoms numbered as in the SMILES, hydrogens last, machine-learned potential, ±0.4 kJ/mol)

**NCc1[nH]c(CCl)nc1/C=N\O**

conformer	shape	ΔE (kJ/mol)
1	H13-N1-C2-C3 74°; N1-C2-C3-N4 33°; N4-C5-C6-Cl7 -46°; N8-C9-C10-N11 0°; C10-N11-O12-H21 0°; hydrogen bond O12-H···N8 1.81 Å	0.00
2	H13-N1-C2-C3 -79°; N1-C2-C3-N4 -23°; N4-C5-C6-Cl7 48°; N8-C9-C10-N11 -151°; C10-N11-O12-H21 175°	1.42
3	H13-N1-C2-C3 162°; N1-C2-C3-N4 -21°; N4-C5-C6-Cl7 -51°; N8-C9-C10-N11 -152°; C10-N11-O12-H21 175°	2.89
4	H13-N1-C2-C3 -68°; N1-C2-C3-N4 -61°; N4-C5-C6-Cl7 -47°; N8-C9-C10-N11 144°; C10-N11-O12-H21 -174°	5.55

**NCc1[nH]ncc1S(N)(=O)=O**

conformer	shape	ΔE (kJ/mol)
1	H12-N1-C2-C3 169°; N1-C2-C3-N4 114°; C6-C7-S8-N9 -107°; C7-S8-N9-H18 71°; hydrogen bond N9-H···N1 2.22 Å	0.00
2	H12-N1-C2-C3 -157°; N1-C2-C3-N4 146°; C6-C7-S8-N9 -105°; C7-S8-N9-H18 70°; hydrogen bond N1-H···O11 2.18 Å; hydrogen bond N9-H···N1 2.30 Å	0.87
3	H12-N1-C2-C3 84°; N1-C2-C3-N4 17°; C6-C7-S8-N9 -111°; C7-S8-N9-H18 91°	1.20
4	H12-N1-C2-C3 83°; N1-C2-C3-N4 17°; C6-C7-S8-N9 84°; C7-S8-N9-H18 64°	2.33
5	H12-N1-C2-C3 -156°; N1-C2-C3-N4 14°; C6-C7-S8-N9 52°; C7-S8-N9-H18 -140°	2.44

**NCc1[nH]nnc1C[C@H]1CN(CCCc2ccnnc2)CN1**

conformer	shape	ΔE (kJ/mol)
1	H23-N1-C2-C3 -70°; N1-C2-C3-N4 -11°; N6-C7-C8-C9 84°; C7-C8-C9-C10 -64°; C10-N11-C12-C13 -174°	0.00
2	H23-N1-C2-C3 -169°; N1-C2-C3-N4 30°; N6-C7-C8-C9 -92°; C7-C8-C9-C10 65°; C10-N11-C12-C13 63°	19.40
3	H23-N1-C2-C3 61°; N1-C2-C3-N4 -86°; N6-C7-C8-C9 -90°; C7-C8-C9-C10 59°; C10-N11-C12-C13 76°	29.05
4	H23-N1-C2-C3 -71°; N1-C2-C3-N4 -32°; N6-C7-C8-C9 -82°; C7-C8-C9-C10 64°; C10-N11-C12-C13 80°	32.86
5	H23-N1-C2-C3 -168°; N1-C2-C3-N4 30°; N6-C7-C8-C9 -74°; C7-C8-C9-C10 67°; C10-N11-C12-C13 -169°	36.32

**NCc1c(Br)cc2cc(N)ccc2c1O**

conformer	shape	ΔE (kJ/mol)
1	H16-N1-C2-C3 -67°; N1-C2-C3-C4 137°; C8-C9-N10-H22 23°; C13-C14-O15-H26 -160°; hydrogen bond O15-H···N1 1.79 Å	0.00
2	H16-N1-C2-C3 65°; N1-C2-C3-C4 -82°; C8-C9-N10-H22 -23°; C13-C14-O15-H26 -178°	24.45
3	H16-N1-C2-C3 59°; N1-C2-C3-C4 -83°; C8-C9-N10-H22 -23°; C13-C14-O15-H26 -2°	27.73

**NCc1c(Br)ccc2c1COC[C@H]2C(=O)O**

conformer	shape	ΔE (kJ/mol)
1	H17-N1-C2-C3 -62°; N1-C2-C3-C4 97°; C12-C13-C14-O15 -141°; C13-C14-O16-H28 -1°; hydrogen bond O16-H···O11 1.86 Å	0.00
2	H17-N1-C2-C3 -178°; N1-C2-C3-C4 -110°; C12-C13-C14-O15 -142°; C13-C14-O16-H28 -1°; hydrogen bond O16-H···O11 1.85 Å	1.62
3	H17-N1-C2-C3 -64°; N1-C2-C3-C4 80°; C12-C13-C14-O15 -142°; C13-C14-O16-H28 -2°; hydrogen bond O16-H···O11 1.86 Å	3.18
4	H17-N1-C2-C3 62°; N1-C2-C3-C4 -94°; C12-C13-C14-O15 34°; C13-C14-O16-H28 -179°	4.20
5	H17-N1-C2-C3 -179°; N1-C2-C3-C4 95°; C12-C13-C14-O15 -60°; C13-C14-O16-H28 -179°	5.28

**NCc1c(Br)ccnc1S(=O)(=O)CS(N)(=O)=O**

conformer	shape	ΔE (kJ/mol)
1	H18-N1-C2-C3 64°; N1-C2-C3-C4 -88°; N8-C9-S10-O11 -53°; C9-S10-C13-S14 58°; S10-C13-S14-N15 50°; hydrogen bond N15-H···N1 1.98 Å	0.00
2	H18-N1-C2-C3 -57°; N1-C2-C3-C4 83°; N8-C9-S10-O11 -101°; C9-S10-C13-S14 81°; S10-C13-S14-N15 65°; hydrogen bond N15-H···O12 2.17 Å	8.36
3	H18-N1-C2-C3 -62°; N1-C2-C3-C4 -83°; N8-C9-S10-O11 -124°; C9-S10-C13-S14 -84°; S10-C13-S14-N15 -69°	12.10
4	H18-N1-C2-C3 163°; N1-C2-C3-C4 -81°; N8-C9-S10-O11 -104°; C9-S10-C13-S14 -89°; S10-C13-S14-N15 33°	15.66
5	H18-N1-C2-C3 79°; N1-C2-C3-C4 83°; N8-C9-S10-O11 -122°; C9-S10-C13-S14 -162°; S10-C13-S14-N15 67°; hydrogen bond N15-H···O11 2.20 Å	18.44